Calculated enthalpies of homolysis (isolated molecules, 298.15 K, from a machine-learned potential, ±2 kJ/mol):

NC(=O)c1csc(Br)n1

bond	radicals formed	enthalpy of homolysis (kJ/mol)
C-Br	NC(=O)c1cs[c]n1 + [Br]	329.9
C-N	[NH2] + O=[C]c1csc(Br)n1	436.1
C-C	N[C]=O + Brc1n[c]cs1	445.0
N-H	[NH]C(=O)c1csc(Br)n1 + [H]	488.3
C-H	NC(=O)c1[c]sc(Br)n1 + [H]	504.2

NC(=O)c1csc(C(N)=O)n1

bond	radicals formed	enthalpy of homolysis (kJ/mol)
C-C	NC(=O)c1cs[c]n1 + N[C]=O	428.8
C-N	[NH2] + NC(=O)c1nc([C]=O)cs1	430.6
C-N	NC(=O)c1csc([C]=O)n1 + [NH2]	431.7
C-C	N[C]=O + NC(=O)c1n[c]cs1	440.9
N-H	[NH]C(=O)c1csc(C(N)=O)n1 + [H]	482.1
N-H	[NH]C(=O)c1nc(C(N)=O)cs1 + [H]	486.7
C-H	NC(=O)c1[c]sc(C(N)=O)n1 + [H]	504.9

NC(=O)c1csc(C2CC2)n1

bond	radicals formed	enthalpy of homolysis (kJ/mol)
C-H	NC(=O)c1csc([C]2CC2)n1 + [H]	412.7
C-N	[NH2] + O=[C]c1csc(C2CC2)n1	432.1
C-C	N[C]=O + [c]1csc(C2CC2)n1	443.7
C-H	NC(=O)c1csc(C2[CH]C2)n1 + [H]	456.3
C-C	NC(=O)c1cs[c]n1 + [CH]1CC1	483.4
N-H	[NH]C(=O)c1csc(C2CC2)n1 + [H]	484.6
C-H	NC(=O)c1[c]sc(C2CC2)n1 + [H]	504.4